# Effects of one substituent (computed, gas phase)

## Length of the C-C bond

substituent: molecule, length of the C-C bond (Å)
acetamido: CC(=O)NCOC(=O)C[N+](=O)[O-], 1.510
fluoro: O=C(C[N+](=O)[O-])OCF, 1.510
vinyl: C=CCOC(=O)C[N+](=O)[O-], 1.514
methyl: CCOC(=O)C[N+](=O)[O-], 1.516
ethynyl: C#CCOC(=O)C[N+](=O)[O-], 1.513

## Length of the C=O bond

substituent: molecule, length of the C=O bond (Å)
aminomethyl: NCCC(=O)CF, 1.211
isopropyl: CC(C)CC(=O)CF, 1.210
acetyl: CC(=O)CC(=O)CF, 1.207
hydroxymethyl: O=C(CF)CCO, 1.213
methoxy: COCC(=O)CF, 1.207

## Length of the C=S bond

substituent: molecule, length of the C=S bond (Å)
4-aminophenyl: NC(=O)COC(=S)Cc1ccc(N)cc1, 1.626
4-methoxyphenyl: COc1ccc(CC(=S)OCC(N)=O)cc1, 1.625
4-pyridyl: NC(=O)COC(=S)Cc1ccncc1, 1.623
bromo: NC(=O)COC(=S)CBr, 1.622
H: CC(=S)OCC(N)=O, 1.626